## Computed reaction thermochemistry (gas phase, 298.15 K, ±3 kJ/mol)

reaction: type | heat of reaction (kJ/mol)
- Nc1nc(=O)[nH]cc1C1CO1 + chlorine (ClCl) -> Nc1nc(=O)[nH]cc1C1(Cl)CO1 + hydrogen chloride (Cl): chlorination of a saturated carbon | -128.4
- Nc1nc(=O)[nH]cc1C1CO1 + water (O) -> Nc1nc(=O)[nH]cc1C(O)CO: opening of the epoxide with water | -98.9